## Calculated geometry (gas phase, Å, at the energy minimum)

24
C9H11ClNOP
H -0.869 1.304 -3.881
H -1.044 -1.481 0.201
H -0.059 2.018 2.591
C -1.263 1.268 -1.763
O 0.417 -0.336 3.297
H 2.401 -1.361 0.901
C -1.309 0.498 -0.596
H 1.432 0.597 0.489
H -0.440 -2.499 -1.973
H -1.832 0.146 1.754
C -0.665 -1.444 -1.903
N 1.007 0.719 1.390
C -1.008 -0.864 -0.687
H 2.973 -1.239 2.571
H -1.516 2.320 -1.720
C 0.010 1.750 1.538
C 1.088 -0.309 2.280
H 1.665 -2.350 2.183
C -0.907 0.706 -2.983
P -1.720 1.318 0.980
C 2.094 -1.381 1.944
Cl -0.174 -1.361 -4.556
C -0.611 -0.649 -3.040
H 0.329 2.631 0.983

Structure: CC(=O)NC[P@@H]c1ccc(Cl)cc1

21
C6H10BrClFNO
C 0.136 0.956 -1.933
C -1.195 0.314 -1.577
H 2.042 0.896 -0.859
H 1.303 -0.666 -1.256
H -1.703 1.164 0.358
H 0.659 -1.603 3.094
Br 0.025 2.892 -1.635
H -2.039 0.835 -2.019
H 0.508 1.219 0.956
H -1.166 -0.703 -1.973
H -1.688 -0.594 0.339
F -1.007 -0.541 2.763
C -1.193 0.292 -0.045
O 0.260 -2.012 0.674
C 0.304 0.319 0.377
C 0.367 -0.694 2.577
H 1.063 -2.501 0.478
H 0.846 0.184 3.005
Cl 0.620 0.672 -3.611
C 1.102 0.356 -0.930
N 0.758 -0.785 1.219

Structure: ON(CF)[C@@H]1CC[C@@](Cl)(Br)C1

21
C6H10BrClFNO
O 0.971 -1.812 0.568
C 0.417 0.953 0.661
N 0.922 -1.156 -0.704
C 2.246 -0.944 -1.161
H -1.010 0.282 2.152
C -1.371 -0.301 -0.475
H 2.192 -0.537 -2.169
C -0.911 1.081 1.416
Br -3.698 0.400 1.073
C 0.117 0.056 -0.574
Cl -2.116 2.288 -0.693
H -1.859 -0.429 -1.437
F 2.972 -0.034 -0.393
H 1.186 0.509 1.285
H -1.054 2.036 1.916
C -1.956 0.836 0.340
H 0.577 -2.668 0.383
H -1.482 -1.215 0.109
H 2.787 -1.884 -1.135
H 0.297 0.615 -1.491
H 0.773 1.925 0.329

Structure: ON(CF)[C@@H]1CC[C@](Cl)(Br)C1